Computed enthalpies of isomers (gas phase, 298.15 K, ±0.012 eV)

C7H6F6O:

isomer,relative enthalpy (eV)
O=C(/C=C/CC(F)(F)F)CC(F)(F)F,0.000
O=C(/C=C\CC(F)(F)F)CC(F)(F)F,0.021

C9H9N5O4:

isomer,relative enthalpy (eV)
C[C@@H](Oc1nnco1)[C@H](C=O)C(=O)c1c[nH]nn1,0.000
C[C@@H](Oc1nnco1)[C@@H](C=O)C(=O)c1c[nH]nn1,0.057

C8H15NO:

isomer,relative enthalpy (eV)
CN(/C=C\O)CC1CCC1,0.000
CN(/C=C/O)CC1CCC1,0.211

C3H6F2O:

isomer,relative enthalpy (eV)
O[C@@H](F)CCF,0.000
FCCOCF,0.654

C11H15F3N4O3:

isomer,relative enthalpy (eV)
C[C@@H](c1cnn([C@H](OC(F)(F)F)N2CCCC2)c1)[N+](=O)[O-],0.000
C[C@@H](c1cnn([C@@H](OC(F)(F)F)N2CCCC2)c1)[N+](=O)[O-],0.004

C10H14N2O:

isomer,relative enthalpy (eV)
O[C@@H](c1ccccc1)[C@@H]1CCNN1,0.016
O[C@@H](c1ccccc1)[C@H]1CCNN1,0.000

C10H9F3N2O:

isomer,relative enthalpy (eV)
Nc1ccc(/C=C\C=N/OC(F)(F)F)cc1,0.141
Nc1ccc(/C=C/C=N/OC(F)(F)F)cc1,0.000
Nc1ccc(/C=C/C=N\OC(F)(F)F)cc1,0.010
Nc1ccc(/C=C\C=N\OC(F)(F)F)cc1,0.125

C12H10F2N4O4S:

isomer,relative enthalpy (eV)
O=C(OC(F)F)[C@@H]1Cc2nnoc2[C@H](OCc2ccncn2)S1,0.000
O=C(OC(F)F)[C@@H]1Cc2nnoc2[C@@H](OCc2ccncn2)S1,0.073